Interaction energies of NC(=S)NCCl and thiophene, c1ccsc1, Cl···S (computed, isolated molecules, molecules kept rigid in the shapes that they have in contact, zero with the same shapes far apart, machine-learned potential, ±0.1 kcal/mol)

distance (Å),energy (kcal/mol)
3.69,-5.8
3.89,-7.4
4.09,-7.8
4.29,-7.5
4.49,-7.0
4.79,-5.8
5.09,-4.7
5.59,-3.2
6.09,-2.2
7.09,-1.0
8.09,-0.5
10.09,-0.2